Geometry and vibrations, calculated (gas phase, Å, at the energy minimum)

**C=COCC(=C)N(C)C, C7H13NO**

Vibrational wavenumbers, cm⁻¹: 56, 70, 109, 168, 216, 250, 256, 266, 282, 347, 430, 467, 516, 596, 665, 713, 730, 783, 829, 831, 953, 981, 991, 1022, 1032, 1056, 1086, 1126, 1175, 1234, 1241, 1270, 1289, 1348, 1380, 1435, 1443, 1451, 1460, 1487, 1495, 1499, 1511, 1527, 1534, 1676, 1678, 2974, 2994, 3025, 3083, 3087, 3097, 3134, 3156, 3178, 3182, 3206, 3268, 3276
Zero-point energy: 506 kJ/mol
Entropy at 298.15 K (vibrations below 60 cm^-1 counted as 60): 414.4 J/(mol K)
Rotational constants (GHz): 3.329, 0.917, 0.784

22
C=COCC(=C)N(C)C C7H13NO
C 2.60 2.05 1.32
H -1.94 -2.37 -0.96
C 0.13 -0.62 -1.81
H 0.62 -1.59 -1.61
N -1.07 -0.43 -1.02
H 3.39 0.10 1.13
C -2.12 -1.36 -1.36
H -1.59 -0.29 2.32
C 0.20 0.76 0.72
H -2.55 -1.31 1.12
H 0.85 0.16 -1.62
H 3.57 2.47 1.55
C -0.92 -0.17 0.34
C 2.52 0.74 1.09
H -2.19 -1.43 -2.45
H 0.30 1.56 -0.02
H -0.01 1.21 1.69
H -3.08 -1.00 -0.98
H -0.14 -0.59 -2.86
C -1.74 -0.63 1.31
H 1.75 2.72 1.30
O 1.42 0.02 0.79

**CC(=O)CC(=O)Nc1cccc(C#N)c1, C11H10N2O2**

Vibrational wavenumbers, cm⁻¹: 24, 32, 64, 73, 90, 142, 146, 155, 226, 256, 283, 330, 387, 389, 456, 464, 480, 532, 559, 580, 609, 626, 697, 698, 762, 797, 813, 839, 885, 895, 932, 937, 978, 1008, 1009, 1026, 1052, 1113, 1181, 1190, 1196, 1215, 1274, 1286, 1342, 1351, 1359, 1404, 1441, 1449, 1471, 1485, 1527, 1606, 1640, 1658, 1748, 1769, 2282, 3037, 3045, 3115, 3123, 3170, 3189, 3199, 3218, 3256, 3481
Zero-point energy: 503 kJ/mol
Entropy at 298.15 K (vibrations below 60 cm^-1 counted as 60): 500.0 J/(mol K)
Rotational constants (GHz): 1.147, 0.300, 0.240

25
CC(=O)CC(=O)Nc1cccc(C#N)c1 C11H10N2O2
H -2.38 4.13 -0.52
O -0.34 0.30 -2.47
H -3.26 3.77 0.99
C 2.23 -2.11 1.48
H 0.56 -0.91 2.08
H -3.90 3.26 -0.60
N -0.29 -0.05 -0.20
C 2.55 -2.48 2.83
C -2.02 1.37 -1.18
C 2.99 -2.59 0.42
H 1.32 -1.08 -2.13
H -2.02 2.06 -2.02
H -0.74 0.28 0.64
C 1.58 -1.37 -1.12
O -1.87 1.69 1.19
N 2.82 -2.79 3.91
C 1.14 -1.27 1.25
H 3.83 -3.24 0.61
C 0.81 -0.90 -0.05
H 3.24 -2.58 -1.70
H -2.89 0.72 -1.32
C -3.00 3.40 0.00
C -0.78 0.49 -1.35
C -2.25 2.11 0.12
C 2.66 -2.21 -0.87

**CBC[SiH3], C2H9BSi**

Vibrational wavenumbers, cm⁻¹: 65, 85, 111, 194, 345, 537, 597, 627, 673, 784, 806, 926, 947, 965, 970, 972, 1042, 1053, 1110, 1246, 1338, 1440, 1459, 1477, 2251, 2254, 2255, 2584, 3009, 3039, 3077, 3107, 3116
Zero-point energy: 266 kJ/mol
Entropy at 298.15 K (vibrations below 60 cm^-1 counted as 60): 344.1 J/(mol K)
Rotational constants (GHz): 12.028, 2.797, 2.563

13
CBC[SiH3] C2H9BSi
H -0.13 1.68 0.00
H 0.88 0.14 1.94
H 0.37 -1.57 1.98
H 0.27 -1.01 -2.40
Si 0.72 0.20 -1.70
C 0.03 -0.54 1.85
H -1.65 -1.18 0.29
H -0.64 -0.35 2.70
H 0.97 1.26 -2.70
H 2.00 -0.10 -1.01
B -0.81 -0.37 0.55
H -1.44 1.06 -1.05
C -0.56 0.78 -0.46

**C[Si](C)(C)[C@@H]1Cc2sncc2N[C@H]1N, C9H17N3SSi**

Vibrational wavenumbers, cm⁻¹: 43, 62, 97, 114, 142, 153, 167, 176, 185, 205, 216, 227, 239, 264, 295, 302, 328, 378, 378, 485, 508, 525, 604, 623, 649, 679, 681, 697, 700, 718, 732, 761, 767, 794, 844, 858, 861, 868, 881, 888, 903, 991, 1040, 1071, 1079, 1147, 1178, 1184, 1214, 1249, 1278, 1282, 1284, 1292, 1308, 1340, 1363, 1370, 1415, 1453, 1457, 1462, 1465, 1469, 1474, 1482, 1489, 1511, 1621, 1663, 2977, 2999, 3014, 3024, 3026, 3028, 3079, 3101, 3103, 3104, 3112, 3120, 3136, 3188, 3488, 3537, 3576
Zero-point energy: 671 kJ/mol
Entropy at 298.15 K (vibrations below 60 cm^-1 counted as 60): 527.4 J/(mol K)
Rotational constants (GHz): 1.076, 0.326, 0.274

31
C[Si](C)(C)[C@@H]1Cc2sncc2N[C@H]1N C9H17N3SSi
C -3.42 2.09 -1.56
H 2.35 -2.09 2.52
C -1.85 0.42 -1.74
H -1.11 -0.71 0.71
H 2.65 0.26 -1.11
H 0.21 2.47 1.97
H -1.77 2.75 0.48
H 0.54 -3.33 -0.14
C 1.48 -1.45 2.34
H 1.37 -2.55 -1.49
N -1.72 1.76 0.28
H 1.59 -0.54 2.93
C 1.38 -2.69 -0.41
C -0.69 -0.46 -1.38
H 2.30 -3.24 -0.16
C -0.35 1.25 0.44
C -0.33 -0.24 0.10
H 0.16 -0.23 -2.02
H -0.52 1.09 2.45
H -3.95 2.93 -1.14
S -2.85 0.32 -3.12
N 0.14 1.48 1.78
C 2.74 0.01 -0.05
H -0.93 -1.51 -1.55
H 2.77 0.94 0.51
H 0.33 1.77 -0.25
N -3.82 1.59 -2.71
C -2.30 1.45 -0.96
H 0.60 -1.99 2.70
H 3.69 -0.50 0.08
Si 1.33 -1.07 0.52

**CCOc1cc(CN)nc(CSc2conn2)n1, C10H13N5O2S**

Vibrational wavenumbers, cm⁻¹: 14, 43, 50, 57, 64, 74, 95, 97, 138, 173, 219, 229, 245, 265, 299, 308, 321, 346, 355, 383, 488, 499, 531, 540, 602, 623, 664, 685, 700, 716, 747, 818, 820, 861, 865, 870, 903, 915, 925, 954, 999, 1007, 1010, 1047, 1085, 1124, 1143, 1150, 1161, 1168, 1179, 1187, 1202, 1260, 1271, 1294, 1304, 1365, 1384, 1395, 1412, 1425, 1445, 1456, 1467, 1479, 1486, 1495, 1507, 1529, 1559, 1603, 1639, 1670, 3048, 3053, 3065, 3089, 3099, 3109, 3135, 3142, 3160, 3216, 3286, 3500, 3582
Zero-point energy: 627 kJ/mol
Entropy at 298.15 K (vibrations below 60 cm^-1 counted as 60): 572.5 J/(mol K)
Rotational constants (GHz): 0.562, 0.269, 0.214

31
CCOc1cc(CN)nc(CSc2conn2)n1 C10H13N5O2S
C 0.86 2.94 -0.82
O 0.24 3.97 -0.27
H -1.36 2.87 1.78
C 0.21 2.55 -1.94
H -1.72 0.54 -2.80
C -0.48 -0.69 1.51
N -2.28 2.48 1.65
H 3.49 -3.40 1.48
C 0.29 -1.39 0.57
H -1.99 0.88 2.96
H 2.49 -2.29 -0.54
C -0.76 0.09 -2.55
H 1.26 -3.54 -0.62
C 2.83 -3.95 0.81
O 1.14 -2.31 1.03
H -0.58 -0.79 -3.16
H -2.53 2.63 0.68
N -0.88 3.40 -2.06
C -2.27 1.05 1.92
H 3.44 -4.52 0.11
H -0.36 -0.89 2.57
N 0.20 -1.17 -0.73
N -1.48 0.47 -0.30
C -1.36 0.24 1.03
S 0.57 1.25 -3.03
H 1.75 2.57 -0.33
C -0.69 -0.23 -1.10
H -3.28 0.67 1.80
H 2.24 -4.65 1.41
N -0.91 4.23 -1.12
C 1.93 -3.01 0.05

**Cl/C=C/[C@@H]1C[C@H]1Cl, C5H6Cl2**

Vibrational wavenumbers, cm⁻¹: 60, 124, 147, 243, 294, 334, 400, 544, 696, 798, 835, 855, 930, 946, 958, 1023, 1072, 1087, 1110, 1142, 1234, 1261, 1288, 1320, 1412, 1489, 1677, 3157, 3164, 3174, 3207, 3219, 3251
Zero-point energy: 254 kJ/mol
Entropy at 298.15 K (vibrations below 60 cm^-1 counted as 60): 367.4 J/(mol K)
Rotational constants (GHz): 7.735, 0.571, 0.553

13
Cl/C=C/[C@@H]1C[C@H]1Cl C5H6Cl2
H 1.12 1.25 -1.40
Cl -3.08 0.30 -0.59
C 0.96 0.62 -0.53
Cl 3.51 -0.16 -0.86
H -1.51 -0.24 1.78
C 1.96 -0.13 -0.09
H 1.90 -0.77 0.78
H -1.17 -0.98 -1.20
C -0.38 0.64 0.10
H -0.25 -1.36 1.10
C -0.88 -0.50 0.95
C -1.44 -0.29 -0.42
H -0.75 1.62 0.37